Calculated electron affinities of radicals (gas phase, 298.15 K, from a machine-learned potential, ±0.02 eV)

| radical | anion | electron affinity (eV) |
| --- | --- | --- |
| [CH2]S(=O)(=O)c1cccc(C(=O)OC)n1 | [CH2-]S(=O)(=O)c1cccc(C(=O)OC)n1 | 2.522 |
| [O]CC(=C=O)C=O | O=C=C(C=O)C[O-] | 2.718 |